**Electron affinities of radicals (calculated, isolated molecules, 298.15 K, machine-learned potential, ±0.02 eV)**

radical: anion | electron affinity (eV)
COP([O])(=O)OCc1ccc(Cl)cc1: COP(=O)([O-])OCc1ccc(Cl)cc1 | 4.524
CC(C)(F)[CH]S(C)(=O)=O: CC(C)(F)[CH-]S(C)(=O)=O | 2.523
[CH2]S(=O)(=O)CC(C)(C)F: [CH2-]S(=O)(=O)CC(C)(C)F | 2.465
[C]#CC1=CCCS1(=O)=O: [C-]#CC1=CCCS1(=O)=O | 3.674
C#CC1=CC[CH]S1(=O)=O: C#CC1=CC[CH-]S1(=O)=O | 2.043
CC1CN(C[O])CCO1: CC1CN(C[O-])CCO1 | 2.172
CC(C)C1=Nc2ccc(C3CC3)cc2[N]1: CC(C)c1nc2ccc(C3CC3)cc2[n-]1 | 2.948
C=Cc1ccc(C([NH])=O)cn1: C=Cc1ccc(C([NH-])=O)cn1 | 3.277
[NH]C(Cc1ccco1)c1ccncc1: [NH-]C(Cc1ccco1)c1ccncc1 | 1.556
[NH]C(=O)C1NC1Br: [NH-]C(=O)C1NC1Br | 3.559
NC(=O)[C]1NC1Br: NC(=O)[C-]1NC1Br | 2.050